# Conformers, calculated (isolated molecules, atoms numbered as in the SMILES, hydrogens last, ±0.4 kJ/mol)

## CC(=O)CC[C@@](C)(N)C#N

{"conformer": "1", "shape": "C1-C2-C4-C5 -162°; C2-C4-C5-C6 60°; C4-C5-C6-C7 139°; C5-C6-N8-H21 54°; hydrogen bond N8-H···O3 2.09 Å", "relative_energy_kj_per_mol": 0.00}
{"conformer": "2", "shape": "C1-C2-C4-C5 -179°; C2-C4-C5-C6 -177°; C4-C5-C6-C7 -179°; C5-C6-N8-H21 69°", "relative_energy_kj_per_mol": 0.94}
{"conformer": "3", "shape": "C1-C2-C4-C5 166°; C2-C4-C5-C6 -87°; C4-C5-C6-C7 62°; C5-C6-N8-H21 179°", "relative_energy_kj_per_mol": 2.81}
{"conformer": "4", "shape": "C1-C2-C4-C5 -169°; C2-C4-C5-C6 89°; C4-C5-C6-C7 -57°; C5-C6-N8-H21 64°", "relative_energy_kj_per_mol": 3.09}
{"conformer": "5", "shape": "C1-C2-C4-C5 -173°; C2-C4-C5-C6 91°; C4-C5-C6-C7 -57°; C5-C6-N8-H21 64°", "relative_energy_kj_per_mol": 3.16}

## O/C=C/C=C\C=C/c1cccs1

{"conformer": "1", "shape": "H13-O1-C2-C3 0°; C2-C3-C4-C5 -180°; C4-C5-C6-C7 -171°; C6-C7-C8-C9 31°", "relative_energy_kj_per_mol": 0.00}
{"conformer": "2", "shape": "H13-O1-C2-C3 180°; C2-C3-C4-C5 179°; C4-C5-C6-C7 172°; C6-C7-C8-C9 -32°", "relative_energy_kj_per_mol": 4.08}
{"conformer": "3", "shape": "H13-O1-C2-C3 -2°; C2-C3-C4-C5 -176°; C4-C5-C6-C7 51°; C6-C7-C8-C9 14°", "relative_energy_kj_per_mol": 9.25}

## COC(C#N)(CC#N)OC

{"conformer": "1", "shape": "C1-O2-C3-C4 -58°; O2-C3-C6-C7 -172°; O2-C3-O9-C10 63°", "relative_energy_kj_per_mol": 0.00}
{"conformer": "2", "shape": "C1-O2-C3-C4 60°; O2-C3-C6-C7 -50°; O2-C3-O9-C10 -56°", "relative_energy_kj_per_mol": 1.74}
{"conformer": "3", "shape": "C1-O2-C3-C4 180°; O2-C3-C6-C7 -78°; O2-C3-O9-C10 -58°", "relative_energy_kj_per_mol": 2.03}
{"conformer": "4", "shape": "C1-O2-C3-C4 28°; O2-C3-C6-C7 61°; O2-C3-O9-C10 -62°", "relative_energy_kj_per_mol": 2.83}
{"conformer": "5", "shape": "C1-O2-C3-C4 -55°; O2-C3-C6-C7 62°; O2-C3-O9-C10 58°", "relative_energy_kj_per_mol": 3.90}

## CCO[C@@H]1C[C@@H]2[C@@H](OC(=O)c3cncnn3)CCCS[C@H]2C1

{"conformer": "1", "shape": "C1-C2-O3-C4 178°; C2-O3-C4-C5 -173°; C6-C7-O8-C9 -149°; C7-O8-C9-O10 0°; O8-C9-C11-C12 -176°", "relative_energy_kj_per_mol": 0.00}
{"conformer": "2", "shape": "C1-C2-O3-C4 -179°; C2-O3-C4-C5 -72°; C6-C7-O8-C9 -159°; C7-O8-C9-O10 0°; O8-C9-C11-C12 6°", "relative_energy_kj_per_mol": 2.10}
{"conformer": "3", "shape": "C1-C2-O3-C4 -84°; C2-O3-C4-C5 -80°; C6-C7-O8-C9 -150°; C7-O8-C9-O10 -1°; O8-C9-C11-C12 180°", "relative_energy_kj_per_mol": 4.90}
{"conformer": "4", "shape": "C1-C2-O3-C4 -175°; C2-O3-C4-C5 -72°; C6-C7-O8-C9 -153°; C7-O8-C9-O10 0°; O8-C9-C11-C12 4°", "relative_energy_kj_per_mol": 5.31}
{"conformer": "5", "shape": "C1-C2-O3-C4 176°; C2-O3-C4-C5 -174°; C6-C7-O8-C9 -153°; C7-O8-C9-O10 -1°; O8-C9-C11-C12 3°", "relative_energy_kj_per_mol": 5.40}

## CCO[C@@H]1C[C@@H]2[C@H](C1)SCCC[C@H]2OC(=O)c1cncnn1

{"conformer": "1", "shape": "C1-C2-O3-C4 179°; C2-O3-C4-C5 -167°; C12-C13-O14-C15 -79°; C13-O14-C15-O16 1°; O14-C15-C17-C18 -177°", "relative_energy_kj_per_mol": 0.00}
{"conformer": "2", "shape": "C1-C2-O3-C4 -174°; C2-O3-C4-C5 -75°; C12-C13-O14-C15 -135°; C13-O14-C15-O16 1°; O14-C15-C17-C18 176°", "relative_energy_kj_per_mol": 2.62}
{"conformer": "3", "shape": "C1-C2-O3-C4 -81°; C2-O3-C4-C5 -79°; C12-C13-O14-C15 -80°; C13-O14-C15-O16 2°; O14-C15-C17-C18 -176°", "relative_energy_kj_per_mol": 3.53}
{"conformer": "4", "shape": "C1-C2-O3-C4 -70°; C2-O3-C4-C5 -144°; C12-C13-O14-C15 -134°; C13-O14-C15-O16 0°; O14-C15-C17-C18 179°", "relative_energy_kj_per_mol": 11.36}
{"conformer": "5", "shape": "C1-C2-O3-C4 -71°; C2-O3-C4-C5 -145°; C12-C13-O14-C15 -128°; C13-O14-C15-O16 1°; O14-C15-C17-C18 -176°", "relative_energy_kj_per_mol": 18.76}

## CCO[C@@H]1C[C@@H]2[C@H](OC(=O)c3cncnn3)CCCS[C@@H]2C1

{"conformer": "1", "shape": "C1-C2-O3-C4 179°; C2-O3-C4-C5 -167°; C6-C7-O8-C9 156°; C7-O8-C9-O10 -1°; O8-C9-C11-C12 179°", "relative_energy_kj_per_mol": 0.00}
{"conformer": "2", "shape": "C1-C2-O3-C4 -176°; C2-O3-C4-C5 -72°; C6-C7-O8-C9 83°; C7-O8-C9-O10 0°; O8-C9-C11-C12 -178°", "relative_energy_kj_per_mol": 0.10}
{"conformer": "3", "shape": "C1-C2-O3-C4 179°; C2-O3-C4-C5 -168°; C6-C7-O8-C9 82°; C7-O8-C9-O10 2°; O8-C9-C11-C12 -176°", "relative_energy_kj_per_mol": 1.64}
{"conformer": "4", "shape": "C1-C2-O3-C4 175°; C2-O3-C4-C5 -175°; C6-C7-O8-C9 81°; C7-O8-C9-O10 1°; O8-C9-C11-C12 -11°", "relative_energy_kj_per_mol": 6.74}